Isomers (calculated, isolated molecules, 298.15 K, ±0.3 kcal/mol)

C5H4BrNO2:

isomer                        relative enthalpy (kcal/mol)
N#C[C@@H]1C[C@H](Br)C(=O)O1   1.0
N#C[C@@H]1C[C@@H](Br)C(=O)O1  0.0

C11H11N3O:

isomer                              relative enthalpy (kcal/mol)
CC(=O)N[N@@]1C[C@H]1c1ccc(C#N)cc1   2.7
CC(=O)N[N@@]1C[C@@H]1c1ccc(C#N)cc1  0.0

C3H3BrO2:

isomer             relative enthalpy (kcal/mol)
O=C=C(Br)CO        2.1
O=C(Br)[C@@H]1CO1  0.0

C10H14N2O3S:

isomer                                       relative enthalpy (kcal/mol)
C[S@@](=O)[C@@H](CN)Cc1ccc([N+](=O)[O-])cc1  0.3
C[S@@](=O)[C@H](CN)Cc1ccc([N+](=O)[O-])cc1   0.0